Tautomeric equilibria (computed, gas phase, 298.15 K, machine-learned potential, ±2 kJ/mol)

| tautomer A | tautomer B | ΔH (A to B) (kJ/mol) | ΔG (A to B) (kJ/mol) |
| --- | --- | --- | --- |
| COc1ccc(CC(=O)CC=O)cc1 | COc1ccc(CC(=O)C=CO)cc1 | -15.9 | -10.9 |
| COc1ccc(C=C(O)C=CO)cc1 | COc1ccc(CC(=O)C=CO)cc1 | -51.7 | -51.1 |
| COc1ccc(C=C(O)CC=O)cc1 | COc1ccc(CC(=O)C=CO)cc1 | -44.6 | -41.9 |
| COc1ccc(CC(O)=CC=O)cc1 | COc1ccc(CC(=O)C=CO)cc1 | 0.3 | 0.0 |
| CP(C)C(=O)C=C(O)CCCO | CP(C)C(O)=CC(=O)CCCO | -1.4 | 0.2 |
| CP(C)C(=O)CC(O)=CCCO | CP(C)C(O)=CC(=O)CCCO | -47.0 | -41.3 |
| CP(C)C(O)=CC(O)=CCCO | CP(C)C(O)=CC(=O)CCCO | -50.8 | -49.1 |
| CP(C)C(=O)CC(=O)CCCO | CP(C)C(O)=CC(=O)CCCO | -1.8 | 1.1 |
| CP(C)C(=O)CC(O)=Cc1ccc(Cl)cc1 | CP(C)C(O)=CC(=O)Cc1ccc(Cl)cc1 | -31.1 | -28.9 |
| CP(C)C(=O)CC(=O)Cc1ccc(Cl)cc1 | CP(C)C(O)=CC(=O)Cc1ccc(Cl)cc1 | -5.2 | -1.9 |
| CP(C)C(O)=CC(O)=Cc1ccc(Cl)cc1 | CP(C)C(O)=CC(=O)Cc1ccc(Cl)cc1 | -52.5 | -51.4 |
| CP(C)C(=O)C=C(O)Cc1ccc(Cl)cc1 | CP(C)C(O)=CC(=O)Cc1ccc(Cl)cc1 | 3.8 | 5.0 |
| CP(C)C=C(O)C=C(O)C1CCC1 | CP(C)CC(=O)C=C(O)C1CCC1 | -56.6 | -55.6 |
| CP(C)CC(=O)CC(=O)C1CCC1 | CP(C)CC(=O)C=C(O)C1CCC1 | -17.7 | -14.2 |
| CP(C)CC(=O)CC(O)=C1CCC1 | CP(C)CC(=O)C=C(O)C1CCC1 | -54.1 | -53.4 |
| CP(C)CC(O)=CC(O)=C1CCC1 | CP(C)CC(=O)C=C(O)C1CCC1 | -79.1 | -75.7 |